Calculated electron affinities of radicals (gas phase, 298.15 K, from a machine-learned potential, ±2 kJ/mol)

radical,anion,electron affinity (kJ/mol)
OCc1cccc2cc([S])[nH]c12,OCc1cccc2cc([S-])[nH]c12,234
OCc1cccc2c1[N]C(S)=C2,OCc1cccc2cc(S)[n-]c12,290